Conformers, computed (isolated molecules, atoms numbered as in the SMILES, hydrogens last, ±0.1 kcal/mol)

**C=CCOC/C=C/[N+](=O)[O-]**

| conformer | shape | ΔE (kcal/mol) |
| --- | --- | --- |
| 1 | C1-C2-C3-O4 124°; C2-C3-O4-C5 -70°; C3-O4-C5-C6 180°; O4-C5-C6-C7 -1°; C6-C7-N8-O9 1° | 0.00 |
| 2 | C1-C2-C3-O4 0°; C2-C3-O4-C5 180°; C3-O4-C5-C6 180°; O4-C5-C6-C7 0°; C6-C7-N8-O9 180° | 0.38 |
| 3 | C1-C2-C3-O4 -9°; C2-C3-O4-C5 -81°; C3-O4-C5-C6 173°; O4-C5-C6-C7 -3°; C6-C7-N8-O9 178° | 0.47 |
| 4 | C1-C2-C3-O4 124°; C2-C3-O4-C5 178°; C3-O4-C5-C6 180°; O4-C5-C6-C7 0°; C6-C7-N8-O9 -180° | 0.48 |

**COC(=O)C1=C[C@@H](c2ccncc2)C1**

| conformer | shape | ΔE (kcal/mol) |
| --- | --- | --- |
| 1 | C1-O2-C3-O4 0°; O2-C3-C5-C6 -4°; C6-C7-C8-C9 40° | 0.00 |
| 2 | C1-O2-C3-O4 1°; O2-C3-C5-C6 178°; C6-C7-C8-C9 36° | 0.19 |
| 3 | C1-O2-C3-O4 0°; O2-C3-C5-C6 -179°; C6-C7-C8-C9 40° | 0.20 |

**C[C@@H](CC(F)(F)F)N(C)C**

| conformer | shape | ΔE (kcal/mol) |
| --- | --- | --- |
| 1 | C1-C2-C3-C4 -63°; C2-C3-C4-F5 -169°; C1-C2-N8-C9 75° | 0.00 |
| 2 | C1-C2-C3-C4 -69°; C2-C3-C4-F5 -50°; C1-C2-N8-C9 -69° | 0.10 |
| 3 | C1-C2-C3-C4 -178°; C2-C3-C4-F5 44°; C1-C2-N8-C9 73° | 0.21 |
| 4 | C1-C2-C3-C4 -57°; C2-C3-C4-F5 -44°; C1-C2-N8-C9 173° | 1.26 |
| 5 | C1-C2-C3-C4 -169°; C2-C3-C4-F5 45°; C1-C2-N8-C9 -78° | 1.62 |

**CC(=O)N[C@@H]1CC[C@H](C(C)C)C1**

| conformer | shape | ΔE (kcal/mol) |
| --- | --- | --- |
| 1 | C1-C2-N4-C5 -179°; C2-N4-C5-C6 -162°; C7-C8-C9-C10 61° | 0.00 |
| 2 | C1-C2-N4-C5 179°; C2-N4-C5-C6 -74°; C7-C8-C9-C10 59° | 0.47 |
| 3 | C1-C2-N4-C5 180°; C2-N4-C5-C6 -77°; C7-C8-C9-C10 60° | 0.50 |
| 4 | C1-C2-N4-C5 177°; C2-N4-C5-C6 58°; C7-C8-C9-C10 -177° | 0.63 |
| 5 | C1-C2-N4-C5 177°; C2-N4-C5-C6 -173°; C7-C8-C9-C10 59° | 0.71 |

**O=C(O)[C@@H](CCO)CCCO**

| conformer | shape | ΔE (kcal/mol) |
| --- | --- | --- |
| 1 | O1-C2-O3-H12 0°; O1-C2-C4-C5 93°; C2-C4-C5-C6 -48°; C4-C5-C6-O7 -51°; C5-C6-O7-H18 79°; hydrogen bond O7-H···O1 2.22 Å | 0.00 |
| 2 | O1-C2-O3-H12 0°; O1-C2-C4-C5 -97°; C2-C4-C5-C6 -146°; C4-C5-C6-O7 -59°; C5-C6-O7-H18 179°; hydrogen bond O11-H···O1 2.01 Å | 0.83 |
| 3 | O1-C2-O3-H12 2°; O1-C2-C4-C5 -48°; C2-C4-C5-C6 -69°; C4-C5-C6-O7 56°; C5-C6-O7-H18 53° | 1.04 |
| 4 | O1-C2-O3-H12 1°; O1-C2-C4-C5 -105°; C2-C4-C5-C6 -57°; C4-C5-C6-O7 -53°; C5-C6-O7-H18 82°; hydrogen bond O11-H···O1 1.99 Å | 1.14 |
| 5 | O1-C2-O3-H12 0°; O1-C2-C4-C5 -16°; C2-C4-C5-C6 -70°; C4-C5-C6-O7 -60°; C5-C6-O7-H18 178° | 1.46 |

**CN(/C=C/C(C)(C)C)CCF**

| conformer | shape | ΔE (kcal/mol) |
| --- | --- | --- |
| 1 | C1-N2-C3-C4 6°; C3-C4-C5-C6 6°; C1-N2-C9-C10 72°; N2-C9-C10-F11 -70° | 0.00 |
| 2 | C1-N2-C3-C4 7°; C3-C4-C5-C6 5°; C1-N2-C9-C10 71°; N2-C9-C10-F11 179° | 0.76 |
| 3 | C1-N2-C3-C4 -157°; C3-C4-C5-C6 115°; C1-N2-C9-C10 75°; N2-C9-C10-F11 -72° | 0.79 |
| 4 | C1-N2-C3-C4 142°; C3-C4-C5-C6 125°; C1-N2-C9-C10 54°; N2-C9-C10-F11 -80° | 1.30 |
| 5 | C1-N2-C3-C4 -151°; C3-C4-C5-C6 -4°; C1-N2-C9-C10 -134°; N2-C9-C10-F11 73° | 1.40 |